Calculated positions (Å) and forces (kcal/mol/Å, ±0.2), distorted molecules. Atoms in the order of the SMILES, hydrogens last

C#CC=C=CCc1ccncc1

Energy above the relaxed shape: 95.3 kcal/mol

atom x y z Fx Fy Fz
C1 2.053 1.242 4.022 3.5 7.5 -1.9
C2 1.465 0.276 3.660 -40.1 -76.7 -33.0
C3 0.756 -0.954 3.147 167.1 26.7 233.6
C4 0.000 -1.002 2.236 -216.2 -27.8 -318.0
C5 -0.823 -1.196 1.066 247.3 -33.8 53.1
C6 -0.320 -1.625 -0.386 88.8 98.8 80.7
C7 -0.386 -0.333 -1.288 15.3 -27.9 30.6
C8 -0.987 -0.483 -2.448 31.4 191.4 -33.3
C9 -1.123 0.691 -3.335 32.3 -31.3 51.7
N10 -0.587 1.845 -3.040 -7.1 23.9 -2.9
C11 0.035 1.963 -1.826 31.7 141.0 -73.4
C12 0.176 0.963 -1.062 40.3 -141.4 162.3
H13 2.555 2.137 4.077 17.8 29.8 11.8
H14 0.827 -1.871 3.774 7.5 16.9 -4.4
H15 -1.713 -0.939 1.212 -174.6 43.1 17.7
H16 0.847 -1.889 -0.259 -64.5 2.0 -9.8
H17 -0.948 -2.398 -0.657 -20.7 -35.9 -29.2
H18 -1.412 -1.253 -2.746 -84.2 -166.1 -56.9
H19 -1.574 0.576 -4.283 -12.3 0.1 -19.9
H20 0.645 2.982 -1.519 -46.2 -56.6 -28.2
H21 0.761 0.961 -0.083 -16.9 16.1 -30.5

CC(=O)C(=O)CC(=O)c1ccc([N+](=O)[O-])cc1

Energy above the relaxed shape: 9.2 kcal/mol

atom x y z Fx Fy Fz
C1 3.463 2.965 1.745 10.2 -55.5 13.6
C2 2.444 1.871 1.865 28.6 -14.0 -19.5
O3 1.430 1.944 2.484 -30.9 1.6 17.3
C4 2.787 0.492 1.167 -43.3 22.9 7.8
O5 3.904 0.186 0.914 35.1 -8.7 -6.2
C6 1.581 -0.392 0.857 -14.5 25.7 26.9
C7 0.709 0.289 -0.192 6.3 -30.4 25.8
O8 1.069 1.318 -0.681 4.6 29.4 -17.9
C9 -0.556 -0.381 -0.567 -31.7 23.9 -27.3
C10 -1.006 -1.572 -0.021 24.6 -20.2 4.8
C11 -2.183 -2.176 -0.453 0.0 1.9 15.2
C12 -2.945 -1.491 -1.384 -12.3 -45.1 25.7
N13 -4.222 -2.107 -1.778 -1.7 24.4 -42.6
O14 -4.870 -1.497 -2.639 4.2 -6.1 16.2
O15 -4.515 -3.191 -1.342 -4.0 -15.3 15.3
C16 -2.559 -0.319 -1.924 -13.4 60.1 -37.3
C17 -1.385 0.277 -1.526 29.1 -13.4 18.4
H18 3.218 3.793 2.316 -14.3 34.3 23.2
H19 3.589 3.192 0.739 4.0 12.9 -42.6
H20 4.411 2.543 2.070 3.6 1.1 1.7
H21 1.930 -1.325 0.492 6.6 -22.0 -5.2
H22 0.971 -0.525 1.789 12.7 0.0 -17.6
H23 -0.328 -2.102 0.663 -14.9 4.5 -3.6
H24 -2.539 -3.105 -0.008 3.2 7.0 -7.5
H25 -3.199 0.228 -2.648 10.3 -17.5 14.0
H26 -1.045 1.212 -1.950 -2.2 -1.3 1.3

O[C@@H]1CCC=C1c1ccc(F)cc1

Energy above the relaxed shape: 8.3 kcal/mol

atom x y z Fx Fy Fz
O1 -2.168 1.137 -0.701 0.4 -8.0 30.7
C2 -1.501 -0.116 -1.004 -20.6 19.8 -25.6
C3 -2.465 -1.293 -0.951 36.6 -36.3 -11.3
C4 -2.292 -1.927 0.431 6.3 33.1 16.9
C5 -0.940 -1.392 0.863 -5.5 20.7 -31.9
C6 -0.494 -0.416 0.012 27.9 -31.7 42.2
C7 0.816 0.269 0.108 -11.1 4.8 11.2
C8 0.998 1.507 -0.504 -10.4 23.3 -26.7
C9 2.220 2.205 -0.437 -33.6 -28.4 7.3
C10 3.221 1.620 0.318 8.3 55.6 -36.1
F11 4.383 2.312 0.343 3.2 -10.1 8.6
C12 3.085 0.436 0.942 11.0 -21.6 27.2
C13 1.873 -0.218 0.881 -5.9 -43.9 7.1
H14 -2.318 1.119 0.280 3.9 3.0 -32.8
H15 -1.078 0.029 -2.012 -4.8 0.3 8.2
H16 -2.117 -2.052 -1.699 -8.8 14.9 10.9
H17 -3.449 -1.012 -1.187 -29.3 9.4 -7.6
H18 -2.347 -2.985 0.453 1.7 -25.1 -5.4
H19 -3.044 -1.599 1.154 -2.7 2.5 -1.7
H20 -0.439 -1.699 1.752 6.6 -5.1 9.4
H21 0.142 1.943 -1.087 23.8 -10.0 15.7
H22 2.316 3.139 -0.942 7.7 8.5 -1.6
H23 3.921 0.059 1.517 -2.9 -2.8 -1.2
H24 1.805 -1.218 1.390 -2.1 27.0 -13.4

O=C1NC(=O)[C@H](CF)[C@@H]1Cl

Energy above the relaxed shape: 49.4 kcal/mol

atom x y z Fx Fy Fz
O1 1.072 2.272 1.754 7.5 -27.4 -22.3
C2 0.827 1.261 1.146 -24.1 -23.1 63.0
N3 1.030 -0.145 1.632 -105.1 160.7 -162.4
C4 0.311 -0.909 0.847 -13.1 -194.1 -21.7
O5 0.374 -2.191 0.919 -11.5 90.6 -6.6
C6 -0.587 -0.201 -0.196 -51.9 -51.1 112.2
C7 -0.685 -0.870 -1.450 -19.2 -42.5 -50.5
F8 -1.541 -0.246 -2.310 -38.2 23.3 -3.8
C9 -0.048 1.084 -0.075 45.0 112.6 -36.2
Cl10 1.186 1.272 -1.378 12.5 14.1 -8.2
H11 1.554 -0.334 2.322 107.7 -52.1 141.2
H12 -1.661 -0.230 0.276 41.0 3.1 -14.4
H13 -0.986 -1.889 -1.376 -13.1 -16.6 16.4
H14 0.133 -0.921 -2.067 65.6 -0.4 -9.8
H15 -0.707 1.931 -0.203 -3.2 2.9 3.1